**Electron affinities of radicals (calculated, isolated molecules, 298.15 K, machine-learned potential, ±2 kJ/mol)**

| radical | anion | electron affinity (kJ/mol) |
| --- | --- | --- |
| [C]#CCC(=O)NCBr | [C-]#CCC(=O)NCBr | 358.4 |
| C#C[CH]C(=O)NCBr | C#C[CH-]C(=O)NCBr | 236.1 |
| C=CC=C[CH]C=O | C=CC=C[CH-]C=O | 204.0 |
| CCc1c(CCn2cncc2C)ncc([N]Cc2cn[nH]c2)c1N | CCc1c(CCn2cncc2C)ncc([N-]Cc2cn[nH]c2)c1N | 203.6 |
| CCc1c(CCn2cncc2C)ncc(NCC2=C[N]N=C2)c1N | CCc1c(CCn2cncc2C)ncc(NCc2cn[n-]c2)c1N | 327.8 |
| CCc1c(CCn2cncc2C)ncc(NCc2cn[nH]c2)c1[NH] | CCc1c(CCn2cncc2C)ncc(NCc2cn[nH]c2)c1[NH-] | 229.0 |
| [CH2]S(=O)(=O)c1cncc(N)c1 | [CH2-]S(=O)(=O)c1cncc(N)c1 | 241.1 |
| CS(=O)(=O)c1cncc([NH])c1 | CS(=O)(=O)c1cncc([NH-])c1 | 244.9 |